## Heart of single atoms of H, Na and O, Na8H4O7, calculated

Start (Å):
O -0.05 1.58 0.02
O 2.02 3.71 0.06
H 3.47 3.72 0.07
O 4.69 2.68 0.04
Na 5.19 1.15 -0.03
H 4.60 -0.24 -0.10
H 3.63 -1.57 0.07
O 2.47 -2.57 0.05
O 1.39 -3.61 -0.02
Na 0.45 -4.83 0.06
Na -1.32 -3.57 -0.05
O -2.53 -2.56 -0.04
O -3.63 -1.43 0.00
Na -4.72 -0.26 0.06
H -5.19 1.19 -0.07
Na -4.79 2.72 0.02
Na -3.62 3.69 -0.01
Na -2.02 3.75 0.05
Na -0.83 3.02 -0.03

Relaxed: Na8H2O7 and H2
Energy released: 40.7 eV, ±2%

Relaxed positions (Å):
O (1.31, 0.13, -0.21); O (-0.20, 3.87, 0.13); H (4.33, 3.00, -0.33); O (3.69, 2.29, -0.32); Na (3.50, 0.23, -0.44); H (3.85, -2.32, -0.41); H (4.55, -2.11, -0.54); O (1.92, -3.75, 0.12); O (0.58, -3.63, 0.22); Na (1.05, -5.68, 0.56); Na (-0.20, -1.46, 0.02); O (-2.43, -1.40, -0.45); O (-2.31, -1.33, 0.89); Na (-4.15, -0.19, 0.33); H (-5.45, 1.34, 0.34); Na (-5.39, 3.36, 0.21); Na (-4.97, 6.70, -0.02); Na (-1.98, 5.04, 0.16); Na (1.50, 2.48, -0.10)

* * *

## Star of single atoms of C, C21

Start (Å):
C -0.02 5.49 0.02
C -0.48 3.93 -0.01
C -0.98 2.40 -0.02
C -1.40 1.05 -0.06
C -1.95 -0.50 -0.05
C -2.55 -1.92 -0.01
C -2.97 -3.54 0.01
C -1.34 -3.07 0.06
C -0.13 -2.29 -0.07
C 1.23 -1.27 -0.09
C 2.41 -0.39 0.08
C 3.68 0.67 0.00
C 4.93 1.49 0.06
C 2.46 1.59 -0.11
C 0.69 1.72 -0.08
C -2.35 1.77 -0.08
C -3.98 1.64 -0.03
C -3.74 0.60 0.04
C 1.57 -3.21 0.03
C 2.71 -4.07 0.03
C 2.44 -2.12 0.04

Relaxed: C21
Energy released: 35.8 eV, ±2%